Conformers, computed (gas phase, atoms numbered as in the SMILES, hydrogens last, ±0.4 kJ/mol)

CN(C[C@]1(C)CN[C@H]2SCC[C@H]21)c1nc(C(C)(C)S)no1

| conformer | shape | relative energy (kJ/mol) |
| --- | --- | --- |
| 1 | C1-N2-C3-C4 97°; N2-C3-C4-C5 -62°; C1-N2-C13-N14 -12°; N14-C15-C16-C17 180°; C15-C16-S19-H45 -55° | 0.00 |
| 2 | C1-N2-C3-C4 -109°; N2-C3-C4-C5 -73°; C1-N2-C13-N14 -165°; N14-C15-C16-C17 40°; C15-C16-S19-H45 -66° | 3.32 |
| 3 | C1-N2-C3-C4 -109°; N2-C3-C4-C5 -76°; C1-N2-C13-N14 -166°; N14-C15-C16-C17 41°; C15-C16-S19-H45 -66° | 3.51 |
| 4 | C1-N2-C3-C4 -105°; N2-C3-C4-C5 -69°; C1-N2-C13-N14 -166°; N14-C15-C16-C17 178°; C15-C16-S19-H45 -56° | 4.31 |
| 5 | C1-N2-C3-C4 -105°; N2-C3-C4-C5 -68°; C1-N2-C13-N14 -166°; N14-C15-C16-C17 43°; C15-C16-S19-H45 -67° | 7.03 |

CN(C[C@]1(C)CN[C@H]2SCC[C@@H]21)c1nc(C(C)(C)S)no1

| conformer | shape | relative energy (kJ/mol) |
| --- | --- | --- |
| 1 | C1-N2-C3-C4 -100°; N2-C3-C4-C5 68°; C1-N2-C13-N14 -168°; N14-C15-C16-C17 56°; C15-C16-S19-H45 56° | 0.00 |
| 2 | C1-N2-C3-C4 -100°; N2-C3-C4-C5 65°; C1-N2-C13-N14 -167°; N14-C15-C16-C17 180°; C15-C16-S19-H45 -58° | 0.95 |
| 3 | C1-N2-C3-C4 72°; N2-C3-C4-C5 49°; C1-N2-C13-N14 4°; N14-C15-C16-C17 57°; C15-C16-S19-H45 56° | 1.58 |
| 4 | C1-N2-C3-C4 100°; N2-C3-C4-C5 67°; C1-N2-C13-N14 -10°; N14-C15-C16-C17 -179°; C15-C16-S19-H45 56° | 6.83 |
| 5 | C1-N2-C3-C4 -95°; N2-C3-C4-C5 155°; C1-N2-C13-N14 -167°; N14-C15-C16-C17 54°; C15-C16-S19-H45 -56° | 7.61 |

CN(C[C@]1(C)CN[C@@H]2SCC[C@H]21)c1nc(C(C)(C)S)no1

| conformer | shape | relative energy (kJ/mol) |
| --- | --- | --- |
| 1 | C1-N2-C3-C4 -70°; N2-C3-C4-C5 -163°; C1-N2-C13-N14 -5°; N14-C15-C16-C17 -53°; C15-C16-S19-H45 -55° | 0.00 |
| 2 | C1-N2-C3-C4 -104°; N2-C3-C4-C5 -180°; C1-N2-C13-N14 -169°; N14-C15-C16-C17 178°; C15-C16-S19-H45 -55° | 6.24 |
| 3 | C1-N2-C3-C4 -97°; N2-C3-C4-C5 -62°; C1-N2-C13-N14 10°; N14-C15-C16-C17 -56°; C15-C16-S19-H45 -57° | 7.12 |
| 4 | C1-N2-C3-C4 -97°; N2-C3-C4-C5 -62°; C1-N2-C13-N14 10°; N14-C15-C16-C17 -179°; C15-C16-S19-H45 55° | 7.29 |
| 5 | C1-N2-C3-C4 102°; N2-C3-C4-C5 -57°; C1-N2-C13-N14 -11°; N14-C15-C16-C17 42°; C15-C16-S19-H45 -67° | 10.18 |

CN(C[C@]1(C)CN[C@@H]2SCC[C@@H]21)c1nc(C(C)(C)S)no1

| conformer | shape | relative energy (kJ/mol) |
| --- | --- | --- |
| 1 | C1-N2-C3-C4 -102°; N2-C3-C4-C5 55°; C1-N2-C13-N14 -170°; N14-C15-C16-C17 -179°; C15-C16-S19-H45 56° | 0.00 |
| 2 | C1-N2-C3-C4 -102°; N2-C3-C4-C5 62°; C1-N2-C13-N14 -166°; N14-C15-C16-C17 63°; C15-C16-S19-H45 -166° | 1.76 |
| 3 | C1-N2-C3-C4 -78°; N2-C3-C4-C5 -49°; C1-N2-C13-N14 -2°; N14-C15-C16-C17 179°; C15-C16-S19-H45 -55° | 1.87 |
| 4 | C1-N2-C3-C4 94°; N2-C3-C4-C5 58°; C1-N2-C13-N14 170°; N14-C15-C16-C17 178°; C15-C16-S19-H45 166° | 4.39 |
| 5 | C1-N2-C3-C4 -100°; N2-C3-C4-C5 57°; C1-N2-C13-N14 9°; N14-C15-C16-C17 -163°; C15-C16-S19-H45 65° | 5.85 |

CN([C@H]1CC[C@H]2OCCC[C@H]2C1)[C@H]1CCCCS1

| conformer | shape | relative energy (kJ/mol) |
| --- | --- | --- |
| 1 | C1-N2-C3-C4 -57°; C1-N2-C13-C14 171° | 0.00 |
| 2 | C1-N2-C3-C4 -45°; C1-N2-C13-C14 -60° | 8.81 |
| 3 | C1-N2-C3-C4 163°; C1-N2-C13-C14 -89° | 9.56 |
| 4 | C1-N2-C3-C4 -173°; C1-N2-C13-C14 -49° | 14.74 |
| 5 | C1-N2-C3-C4 -79°; C1-N2-C13-C14 36° | 15.53 |

CN([C@H]1CC[C@H]2OCCC[C@@H]2C1)[C@H]1CCCCS1

| conformer | shape | relative energy (kJ/mol) |
| --- | --- | --- |
| 1 | C1-N2-C3-C4 60°; C1-N2-C13-C14 -63° | 0.00 |
| 2 | C1-N2-C3-C4 -41°; C1-N2-C13-C14 -56° | 1.07 |
| 3 | C1-N2-C3-C4 82°; C1-N2-C13-C14 -46° | 22.75 |
| 4 | C1-N2-C3-C4 -60°; C1-N2-C13-C14 59° | 23.27 |
| 5 | C1-N2-C3-C4 -89°; C1-N2-C13-C14 161° | 28.56 |